Distorted molecules, calculated positions (Å), displacements from the relaxed shape (Å), forces (eV/Å, ±0.009) and work on the way back, half of force times distance (eV). Atoms in the order of the SMILES, hydrogens last

# CN(/C=C/CF)CCC(=O)O

23
positions, displacements, forces, work
C -0.700 -1.853 1.179 0.013 0.018 -0.048 -3.786 0.232 2.472 0.082
N -0.381 -0.566 0.585 -0.108 0.068 -0.029 9.983 -8.042 0.759 0.824
C -1.003 0.468 0.499 0.108 0.021 -0.147 -8.518 3.728 0.831 0.482
C -0.799 1.742 0.515 -0.013 -0.007 0.000 3.425 5.116 0.072 0.040
C -1.875 2.788 0.568 -0.034 0.002 0.064 2.632 2.339 -1.624 0.094
F -2.098 3.331 -0.825 -0.067 0.027 -0.038 -0.093 -0.914 1.929 0.046
C 1.030 -0.372 0.616 -0.125 0.029 0.062 7.622 -3.259 -1.015 0.555
C 1.697 -0.163 -0.805 0.085 -0.024 0.067 -5.470 0.420 -2.098 0.308
C 1.568 -1.420 -1.750 0.063 -0.042 -0.035 -1.141 -0.724 5.728 0.121
O 1.334 -2.520 -1.290 -0.039 -0.019 0.012 0.275 -0.196 0.188 0.002
O 1.620 -1.202 -2.972 0.018 -0.104 0.056 0.806 2.640 -4.674 0.261
H -0.556 -1.875 2.339 -0.056 0.022 0.037 0.312 0.387 -1.865 0.039
H -1.865 -1.857 1.153 -0.079 0.121 0.066 1.799 -0.711 -0.372 0.126
H -0.213 -2.768 0.787 0.001 -0.060 0.042 -0.355 1.111 -0.425 0.042
H -1.994 0.147 0.616 0.161 -0.036 -0.154 -2.418 0.466 -0.208 0.187
H 0.288 2.080 0.527 0.052 0.008 0.148 -1.540 -0.103 -0.163 0.053
H -2.717 2.279 0.908 0.082 -0.097 0.082 -2.010 -0.146 0.261 0.065
H -1.646 3.817 1.136 -0.059 0.177 0.005 -0.364 -2.777 -0.962 0.237
H 1.712 -1.476 0.895 0.053 -0.189 -0.038 -2.566 3.035 -0.222 0.351
H 1.657 0.407 1.192 0.227 -0.036 -0.002 -2.289 -0.785 0.095 0.246
H 1.017 0.700 -1.291 -0.007 0.049 0.045 1.540 -1.802 0.574 0.037
H 2.658 0.194 -0.880 0.003 0.009 0.016 2.310 0.758 0.539 -0.011
H 1.569 -1.966 -3.538 0.021 -0.024 -0.045 -0.152 -0.774 0.180 -0.004

Sum of the work: 4.182 eV. Energy above the relaxed shape: 4.238 eV

# CN(/C=C\F)CC#N

15
positions, displacements, forces, work
C 1.719 0.419 -0.001 -0.004 0.031 0.017 0.729 -1.414 -1.117 0.033
N 0.331 0.545 -0.349 0.026 0.017 -0.029 -1.803 -0.141 0.443 0.031
C -0.200 -0.480 -1.189 -0.008 -0.021 -0.018 -0.079 1.072 1.225 0.022
C -1.451 -0.933 -1.315 -0.022 -0.003 0.009 0.724 0.279 0.133 0.008
F -2.501 -0.532 -0.588 -0.015 -0.017 0.006 -0.100 0.146 0.098 0.000
C -0.482 0.872 0.835 0.002 -0.001 -0.010 0.454 -0.325 0.040 0.000
C -0.519 -0.220 1.841 0.006 -0.008 -0.008 -0.097 0.256 -0.446 0.000
N -0.522 -1.076 2.614 -0.017 0.006 0.003 0.036 -0.230 0.201 0.001
H 2.063 1.310 0.488 -0.013 0.008 0.033 0.178 0.417 0.073 -0.002
H 1.926 -0.456 0.643 -0.001 0.001 -0.006 -0.094 0.288 -0.033 0.000
H 2.269 0.244 -0.955 -0.005 -0.002 -0.010 -0.115 0.345 0.776 0.004
H 0.529 -0.913 -1.821 -0.012 -0.033 0.023 0.447 -0.353 -0.604 0.004
H -1.682 -1.662 -2.051 0.005 0.008 0.012 -0.282 -0.461 -0.359 0.005
H -1.491 1.148 0.586 0.009 0.029 0.031 -0.329 -0.111 -0.329 0.008
H -0.063 1.728 1.349 -0.024 -0.022 0.036 0.331 0.230 -0.104 0.008

Sum of the work: 0.121 eV. Energy above the relaxed shape: 0.121 eV

# N#C[C@H]1CC[C@@H](F)C1

16
positions, displacements, forces, work
N -0.801 -1.239 -3.115 -0.009 0.018 -0.001 -0.049 -0.143 -0.407 0.001
C -0.631 -1.073 -1.987 0.015 -0.013 -0.002 0.195 0.282 0.207 0.001
C -0.431 -0.796 -0.579 0.017 0.006 -0.017 -0.856 -1.298 1.582 0.025
C 1.037 -0.664 -0.088 0.005 -0.019 0.080 -0.350 1.727 -3.612 0.162
C 0.895 0.095 1.173 -0.035 -0.013 0.019 2.032 -0.015 0.525 0.030
C -0.102 1.123 0.880 0.016 -0.043 0.016 -2.054 2.075 0.041 0.061
F 0.499 2.211 0.192 -0.001 -0.002 0.013 0.019 -0.728 0.131 -0.002
C -1.151 0.471 -0.057 -0.022 -0.032 0.014 2.514 1.643 -1.856 0.067
H -0.879 -1.669 -0.013 -0.014 -0.018 0.004 0.423 0.727 -0.642 0.011
H 1.496 -1.605 -0.099 -0.046 -0.003 -0.004 0.789 -1.243 0.459 0.017
H 1.558 -0.043 -0.898 0.012 -0.009 0.010 -0.444 -0.689 1.222 -0.007
H 1.839 0.561 1.490 -0.026 0.010 0.002 -0.305 -0.260 0.092 -0.003
H 0.572 -0.602 1.914 0.013 -0.047 -0.024 -0.437 -0.165 0.896 0.010
H -0.571 1.625 1.756 -0.003 0.023 0.003 0.346 -0.653 -0.462 0.009
H -1.358 1.188 -0.894 -0.015 0.009 0.002 0.144 -0.617 0.781 0.003
H -2.030 0.290 0.445 0.036 0.004 0.008 -1.967 -0.642 1.043 0.033

Sum of the work: 0.417 eV. Energy above the relaxed shape: 0.417 eV